**Electron affinities of radicals, computed (gas phase, 298.15 K, machine-learned potential, ±0.6 kcal/mol)**

radical: anion | electron affinity (kcal/mol)
[O]Cc1cccc(S(=O)(=O)NCF)c1: O=S(=O)(NCF)c1cccc(C[O-])c1 | 59.1
O=S(=O)(NCCl)c1cccc([S])c1: O=S(=O)(NCCl)c1cccc([S-])c1 | 67.3
[O]c1cccc(S(=O)(=O)NCCl)c1: O=S(=O)(NCCl)c1cccc([O-])c1 | 68.4
O=S(=O)([N]CF)c1cccc(C2CC2)c1: O=S(=O)([N-]CF)c1cccc(C2CC2)c1 | 83.2
O=S(=O)([N]CCl)c1ccccc1: O=S(=O)([N-]CCl)c1ccccc1 | 84.1
O=S(=O)([N]CF)c1cccc(CO)c1: O=S(=O)([N-]CF)c1cccc(CO)c1 | 86.6
O=S(=O)([N]CCl)c1cccc(O)c1: O=S(=O)([N-]CCl)c1cccc(O)c1 | 88.8
O=S(=O)([N]CF)c1cccc(C(F)(F)F)c1: O=S(=O)([N-]CF)c1cccc(C(F)(F)F)c1 | 89.5